Relaxed molecules, calculated positions (Å). Atoms in the order of the SMILES, hydrogens last

Positions:
C1 2.802 0.344 -1.936
C2 1.604 0.231 -1.003
C3 0.288 0.320 -1.757
C4 -0.056 1.759 -2.216
C5 -0.922 1.924 -0.949
C6 -0.981 0.386 -0.850
C7 -0.980 -0.302 0.480
C8 -0.760 -1.683 0.542
C9 -0.752 -2.353 1.753
C10 -0.973 -1.643 2.937
C11 -0.965 -2.329 4.196
N12 -0.955 -2.884 5.213
C13 -1.198 -0.268 2.892
C14 -1.198 0.390 1.669
H15 3.739 0.294 -1.385
H16 2.788 1.285 -2.486
H17 2.798 -0.466 -2.667
H18 1.650 -0.716 -0.461
H19 1.645 1.018 -0.245
H20 0.261 -0.445 -2.536
H21 0.777 2.447 -2.344
H22 -0.662 1.763 -3.121
H23 -0.342 2.355 -0.133
H24 -1.863 2.462 -1.035
H25 -1.834 0.027 -1.431
H26 -0.591 -2.235 -0.373
H27 -0.580 -3.418 1.794
H28 -1.370 0.276 3.809
H29 -1.373 1.457 1.642

Bonds of each atom but hydrogen, with their lengths:
C1: C2 1.523, H15 1.088, H16 1.090, H17 1.091
C2: C1 1.523, C3 1.519, H18 1.092, H19 1.093
C3: C2 1.519, C4 1.549, C6 1.561, H20 1.092
C4: C3 1.549, C5 1.544, H21 1.088, H22 1.089
C5: C4 1.544, C6 1.542, H23 1.090, H24 1.087
C6: C3 1.561, C5 1.542, C7 1.497, H25 1.093
C7: C6 1.497, C8 1.400, C14 1.393
C8: C7 1.400, C9 1.384, H26 1.082
C9: C8 1.384, C10 1.398, H27 1.080
C10: C9 1.398, C11 1.434, C13 1.394
C11: C10 1.434, N12 1.159
N12: C11 1.159
C13: C10 1.394, C14 1.389, H28 1.080
C14: C7 1.393, C13 1.389, H29 1.082

Triple bond: C11#N12
Aromatic bonds: C7:C8, C7:C14, C8:C9, C9:C10, C10:C13, C13:C14

SMILES: CC[C@@H]1CC[C@@H]1c1ccc(C#N)cc1


Positions:
O1 0.952 -3.202 0.302
C2 0.518 -2.160 0.719
N3 -0.193 -2.014 1.895
C4 -0.633 -0.726 2.158
O5 -1.246 -0.398 3.140
C6 -0.209 0.151 0.986
C7 0.474 1.408 1.448
C8 0.357 2.664 0.626
C9 -0.351 2.555 1.947
C10 0.660 -0.770 0.100
C11 0.318 -0.759 -1.357
C12 -0.355 -1.697 -2.090
C13 -0.539 -1.308 -3.447
C14 0.001 -0.087 -3.719
S15 0.734 0.599 -2.332
H16 -0.376 -2.788 2.513
H17 -1.125 0.416 0.451
H18 1.422 1.246 1.947
H19 -0.240 2.616 -0.273
H20 1.223 3.305 0.561
H21 0.033 3.122 2.780
H22 -1.422 2.429 1.940
H23 1.711 -0.496 0.228
H24 -0.679 -2.641 -1.683
H25 -1.045 -1.914 -4.184
H26 0.012 0.446 -4.655

Bonds of each atom but hydrogen, with their lengths:
O1: C2 1.203
C2: O1 1.203, N3 1.382, C10 1.528
N3: C2 1.382, C4 1.386, H16 1.007
C4: N3 1.386, O5 1.203, C6 1.524
O5: C4 1.203
C6: C4 1.524, C7 1.503, C10 1.545, H17 1.093
C7: C6 1.503, C8 1.506, C9 1.498, H18 1.083
C8: C7 1.506, C9 1.503, H19 1.080, H20 1.079
C9: C7 1.498, C8 1.503, H21 1.078, H22 1.078
C10: C2 1.528, C6 1.545, C11 1.497, H23 1.094
C11: C10 1.497, C12 1.368, S15 1.723
C12: C11 1.368, C13 1.424, H24 1.078
C13: C12 1.424, C14 1.363, H25 1.080
C14: C13 1.363, S15 1.712, H26 1.077
S15: C11 1.723, C14 1.712

Double bonds: O1=C2, C4=O5
Aromatic bonds: C11:C12, C11:S15, C12:C13, C13:C14, C14:S15

C6 [C@@H]: H17, C7, C10 clockwise seen from C4

SMILES: O=C1NC(=O)[C@@H](C2CC2)[C@@H]1c1cccs1


Positions:
C1 2.289 -0.847 -1.395
S2 1.350 0.548 -2.039
O3 0.551 0.055 -3.183
C4 0.251 0.658 -0.668
C5 -1.087 0.603 -0.646
C6 -1.153 0.860 0.851
C7 -1.714 -0.267 1.700
O8 -1.073 -1.506 1.461
C9 0.409 0.957 0.811
H10 3.053 -1.081 -2.132
H11 1.612 -1.687 -1.262
H12 2.751 -0.560 -0.451
H13 -1.825 0.441 -1.417
H14 -1.641 1.797 1.121
H15 -2.792 -0.348 1.533
H16 -1.554 -0.049 2.755
H17 -1.155 -1.707 0.525
H18 0.811 1.942 1.045
H19 0.917 0.189 1.390

Bonds of each atom but hydrogen, with their lengths:
C1: S2 1.801, H10 1.087, H11 1.087, H12 1.089
S2: C1 1.801, O3 1.480, C4 1.761
O3: S2 1.480
C4: S2 1.761, C5 1.339, C9 1.517
C5: C4 1.339, C6 1.520, H13 1.080
C6: C5 1.520, C7 1.518, C9 1.566, H14 1.090
C7: C6 1.518, O8 1.415, H15 1.094, H16 1.089
O8: C7 1.415, H17 0.961
C9: C4 1.517, C6 1.566, H18 1.089, H19 1.088

Double bonds: S2=O3, C4=C5

C6 [C@@H]: H14, C7, C9 clockwise seen from C5

SMILES: C[S@@](=O)C1=C[C@@H](CO)C1


Positions:
O1 3.819 -0.606 -0.687
N2 3.271 -0.065 0.267
O3 3.665 0.916 0.863
C4 2.002 -0.712 0.686
N5 1.415 -0.293 1.704
C6 0.145 -0.916 2.035
C7 -0.988 0.057 1.691
C8 -1.087 0.293 0.210
C9 -1.799 -0.593 -0.599
C10 -1.841 -0.419 -1.977
C11 -1.169 0.646 -2.566
C12 -0.457 1.536 -1.769
C13 -0.415 1.358 -0.391
H14 1.738 -1.519 0.008
H15 -0.005 -1.861 1.503
H16 0.148 -1.111 3.106
H17 -1.919 -0.367 2.068
H18 -0.812 0.996 2.215
H19 -2.327 -1.423 -0.146
H20 -2.401 -1.112 -2.592
H21 -1.202 0.784 -3.638
H22 0.069 2.366 -2.220
H23 0.147 2.047 0.226

Bonds of each atom but hydrogen, with their lengths:
O1: N2 1.226
N2: O1 1.226, O3 1.214, C4 1.485
O3: N2 1.214
C4: N2 1.485, N5 1.248, H14 1.087
N5: C4 1.248, C6 1.453
C6: N5 1.453, C7 1.533, H15 1.095, H16 1.089
C7: C6 1.533, C8 1.503, H17 1.090, H18 1.090
C8: C7 1.503, C9 1.395, C13 1.395
C9: C8 1.395, C10 1.390, H19 1.083
C10: C9 1.390, C11 1.390, H20 1.083
C11: C10 1.390, C12 1.391, H21 1.081
C12: C11 1.391, C13 1.390, H22 1.081
C13: C8 1.395, C12 1.390, H23 1.082

Double bonds: O1=N2, C4=N5
Aromatic bonds: C8:C9, C8:C13, C9:C10, C10:C11, C11:C12, C12:C13

C4=N5 E: N2 and C6 on opposite sides

SMILES: O=[N+]([O-])/C=N/CCc1ccccc1


Positions:
C1 1.485 -3.174 -2.152
S2 1.438 -1.932 -0.855
O3 1.308 -0.621 -1.541
C4 -0.213 -2.374 -0.270
C5 -0.732 -1.512 0.872
O6 -1.865 -1.654 1.271
N7 0.221 -0.745 1.508
C8 0.408 0.508 1.474
C9 -0.290 1.600 0.703
C10 -1.308 1.101 -0.312
C11 0.804 2.400 -0.013
C12 -0.975 2.489 1.748
H13 0.645 -3.014 -2.825
H14 1.456 -4.167 -1.708
H15 2.422 -3.031 -2.684
H16 -0.907 -2.287 -1.107
H17 -0.190 -3.410 0.070
H18 1.209 0.875 2.118
H19 -2.139 0.586 0.165
H20 -0.836 0.439 -1.038
H21 -1.707 1.958 -0.857
H22 1.547 2.773 0.695
H23 1.306 1.782 -0.757
H24 0.356 3.259 -0.512
H25 -1.760 1.942 2.270
H26 -1.425 3.349 1.252
H27 -0.260 2.859 2.484

Bonds of each atom but hydrogen, with their lengths:
C1: S2 1.796, H13 1.088, H14 1.088, H15 1.087
S2: C1 1.796, O3 1.485, C4 1.806
O3: S2 1.485
C4: S2 1.806, C5 1.522, H16 1.091, H17 1.091
C5: C4 1.522, O6 1.210, N7 1.379
O6: C5 1.210
N7: C5 1.379, C8 1.267
C8: N7 1.267, C9 1.508, H18 1.091
C9: C8 1.508, C10 1.522, C11 1.533, C12 1.533
C10: C9 1.522, H19 1.088, H20 1.090, H21 1.091
C11: C9 1.533, H22 1.092, H23 1.090, H24 1.090
C12: C9 1.533, H25 1.090, H26 1.090, H27 1.091

Double bonds: S2=O3, C5=O6, N7=C8

N7=C8 Z: C5 and C9 on the same side

SMILES: C[S@@](=O)CC(=O)/N=C\C(C)(C)C


Positions:
C1 -2.374 3.181 -0.433
O2 -1.100 2.747 0.057
C3 -1.072 1.473 0.481
O4 -2.020 0.733 0.437
C5 0.288 1.122 1.028
C6 0.455 -0.353 1.216
N7 0.674 -0.721 2.421
O8 0.843 -2.116 2.496
C9 0.405 -1.293 0.057
C10 1.742 -1.896 -0.452
C11 1.161 -1.831 -1.881
C12 0.149 -0.780 -1.376
H13 -2.666 2.588 -1.296
H14 -2.239 4.220 -0.710
H15 -3.130 3.082 0.340
H16 1.045 1.527 0.355
H17 0.409 1.623 1.989
H18 0.959 -2.251 3.439
H19 -0.283 -2.104 0.295
H20 2.035 -2.860 -0.048
H21 2.561 -1.187 -0.323
H22 0.661 -2.763 -2.142
H23 1.829 -1.546 -2.689
H24 0.539 0.229 -1.521
H25 -0.873 -0.821 -1.745

Bonds of each atom but hydrogen, with their lengths:
C1: O2 1.432, H13 1.087, H14 1.084, H15 1.086
O2: C1 1.432, C3 1.343
C3: O2 1.343, O4 1.203, C5 1.507
O4: C3 1.203
C5: C3 1.507, C6 1.496, H16 1.091, H17 1.090
C6: C5 1.496, N7 1.279, C9 1.493
N7: C6 1.279, O8 1.407
O8: N7 1.407, H18 0.960
C9: C6 1.493, C10 1.553, C12 1.543, H19 1.090
C10: C9 1.553, C11 1.544, H20 1.086, H21 1.091
C11: C10 1.544, C12 1.544, H22 1.089, H23 1.086
C12: C9 1.543, C11 1.544, H24 1.091, H25 1.087

Double bonds: C3=O4, C6=N7

C6=N7 Z: C9 and O8 on the same side

SMILES: COC(=O)C/C(=N/O)C1CCC1